Computed reaction thermochemistry (isolated molecules, 298.15 K, ±3 kJ/mol)

reaction	ΔH (kJ/mol)	Gibbs energy of reaction (kJ/mol)
CCCCC(C)CO ⇌ CCCCC(C)C=O + [H][H]	68.5	32.6
CCCCC(C)CO + C ⇌ CCCCC(C)C + CO	22.6	15.0
CCCCC(C)CO + ClCl ⇌ CCC(Cl)CC(C)CO + Cl	-135.0	-129.6
CCCCC(C)CO + ClCl ⇌ CC(Cl)CCC(C)CO + Cl	-134.5	-129.9
C1CC2CCSC2CN1 + OO ⇌ O=S1CCC2CCNCC21 + O	-212.9	-209.1
C1CC2CCSC2CN1 + ClCl ⇌ ClC1CC2CCSC2CN1 + Cl	-148.4	-146.5
C1CC2CCSC2CN1 + ClCl ⇌ ClC1NCCC2CCSC21 + Cl	-136.8	-134.7
NCCc1c[nH]cn1 + O[N+](=O)[O-] ⇌ NCCc1nc[nH]c1[N+](=O)[O-] + O	-124.0	-115.7
NCCc1c[nH]cn1 + C ⇌ CCc1c[nH]cn1 + CN	23.4	14.6
NCCc1c[nH]cn1 + C ⇌ CCN + Cc1c[nH]cn1	15.3	6.1
NCCc1c[nH]cn1 + ClCl ⇌ NCC(Cl)c1c[nH]cn1 + Cl	-128.9	-125.6
ON=CC1CCCC1 + ClCl ⇌ ON=CC1(Cl)CCCC1 + Cl	-131.3	-126.6
ON=CC1CCCC1 + C ⇌ C=NO + CC1CCCC1	30.0	23.2
ON=CC1CCCC1 + ClCl ⇌ ON=CC1CCC(Cl)C1 + Cl	-132.4	-127.0
ON=CC1CCCC1 + [H][H] ⇌ ONCC1CCCC1	-55.0	-17.9
CC(Cl)CC#N + ClCl ⇌ N#CCC(Cl)CCl + Cl	-110.8	-108.4
CC(Cl)CC#N + O ⇌ CC(Cl)CC(N)=O	-75.8	-28.8
CC(Cl)CC#N + ClCl ⇌ CC(Cl)(Cl)CC#N + Cl	-110.9	-107.1
CC(Cl)CC#N + C ⇌ CCC#N + CCCl	17.1	8.0
N#CC=C=O + C ⇌ C=C=O + CC#N	-5.5	-7.6
N#CC=C=O + C ⇌ C#N + CC=C=O	35.5	32.6
N#CC=C=O + O ⇌ NC(=O)C=C=O	-91.4	-45.3
CSCNC1CCCC1 + ClCl ⇌ CSCNC1CCC(Cl)C1 + Cl	-130.8	-126.0
CSCNC1CCCC1 + ClCl ⇌ CSCNC1CCCC1Cl + Cl	-138.8	-135.0
CSCNC1CCCC1 + OO ⇌ CS(=O)CNC1CCCC1 + O	-219.6	-213.5
N#CN1CCOCC1 + O ⇌ NC(=O)N1CCOCC1	-123.8	-75.9
N#CN1CCOCC1 + ClCl ⇌ N#CN1CCOCC1Cl + Cl	-126.4	-123.9
N#CN1CCOCC1 + ClCl ⇌ N#CN1CCOC(Cl)C1 + Cl	-130.5	-128.2
NC(=O)CN=CCCO + [H][H] ⇌ NC(=O)CNCCCO	-83.4	-44.1
NC(=O)CN=CCCO ⇌ C=CC=NCC(N)=O + O	32.4	-15.9
NC(=O)CN=CCCO ⇌ NC(=O)CN=CCC=O + [H][H]	85.5	45.8
NC(=O)CN=CCCO + C ⇌ CCN=CCCO + NC=O	35.9	25.9
CC(=O)c1cocc1O + NO ⇌ CC(=NO)c1cocc1O + O	-42.2	-36.3
CC(=O)c1cocc1O + ClCl ⇌ O=C(CCl)c1cocc1O + Cl	-98.6	-94.7
CC(=O)c1cocc1O + ClCl ⇌ CC(=O)c1coc(Cl)c1O + Cl	-106.2	-104.6
CC(=O)c1cocc1O + ClCl ⇌ CC(=O)c1c(O)coc1Cl + Cl	-111.3	-106.7
C#Cc1ncsn1 + ClCl ⇌ C#Cc1nsc(Cl)n1 + Cl	-109.2	-107.5
C#Cc1ncsn1 + [H][H] ⇌ C=Cc1ncsn1	-196.1	-158.5
C#Cc1ncsn1 + O[N+](=O)[O-] ⇌ C#Cc1nsc([N+](=O)[O-])n1 + O	-83.4	-78.8